Calculated bond dissociation enthalpy by substituent (isolated molecules, 298.15 K, ±0.5 kcal/mol)

substituent: molecule; product; bond dissociation enthalpy (kcal/mol)
- tert-butyl: CC(C)(C)CNc1cccc(CN)c1; CC(C)(C)CNc1cc[c]c(CN)c1 + [H]; 113.4
- cyclopropyl: NCc1cccc(NCC2CC2)c1; NCc1[c]ccc(NCC2CC2)c1 + [H]; 113.4
- acetoxy: CC(=O)OCNc1cccc(CN)c1; CC(=O)OCNc1cc[c]c(CN)c1 + [H]; 113.4
- dimethylamino: CN(C)CNc1cccc(CN)c1; CN(C)CNc1cc[c]c(CN)c1 + [H]; 113.5
- ethyl: CCCNc1cccc(CN)c1; CCCNc1cc[c]c(CN)c1 + [H]; 113.5
- acetamido: CC(=O)NCNc1cccc(CN)c1; CC(=O)NCNc1cc[c]c(CN)c1 + [H]; 113.6
- bromo: NCc1cccc(NCBr)c1; NCc1[c]ccc(NCBr)c1 + [H]; 113.6
- amino: NCNc1cccc(CN)c1; NCNc1cc[c]c(CN)c1 + [H]; 113.6
- carbamoyl: NCc1cccc(NCC(N)=O)c1; NCc1[c]ccc(NCC(N)=O)c1 + [H]; 113.6
- nitro: NCc1cccc(NC[N+](=O)[O-])c1; NCc1[c]ccc(NC[N+](=O)[O-])c1 + [H]; 113.6
- isopropyl: CC(C)CNc1cccc(CN)c1; CC(C)CNc1cc[c]c(CN)c1 + [H]; 113.6
- mercapto: NCc1cccc(NCS)c1; NCc1[c]ccc(NCS)c1 + [H]; 113.7

- tert-butyl: CC(C)(C)c1ccc(C(F)(F)F)cc1; CC(C)(C)c1c[c]c(C(F)(F)F)cc1 + [H]; 113.8
- ethyl: CCc1ccc(C(F)(F)F)cc1; CCc1c[c]c(C(F)(F)F)cc1 + [H]; 113.9
- phenyl: FC(F)(F)c1ccc(-c2ccccc2)cc1; FC(F)(F)c1[c]cc(-c2ccccc2)cc1 + [H]; 114.0
- acetyl: CC(=O)c1ccc(C(F)(F)F)cc1; CC(=O)c1c[c]c(C(F)(F)F)cc1 + [H]; 114.2
- 2-thienyl: FC(F)(F)c1ccc(-c2cccs2)cc1; FC(F)(F)c1[c]cc(-c2cccs2)cc1 + [H]; 114.3
- carbamoyl: NC(=O)c1ccc(C(F)(F)F)cc1; NC(=O)c1c[c]c(C(F)(F)F)cc1 + [H]; 114.3
- bromo: FC(F)(F)c1ccc(Br)cc1; FC(F)(F)c1[c]cc(Br)cc1 + [H]; 114.3
- phosphonooxy: O=P(O)(O)Oc1ccc(C(F)(F)F)cc1; O=P(O)(O)Oc1c[c]c(C(F)(F)F)cc1 + [H]; 114.4
- fluoro: Fc1ccc(C(F)(F)F)cc1; Fc1c[c]c(C(F)(F)F)cc1 + [H]; 114.5
- formyl: O=Cc1ccc(C(F)(F)F)cc1; O=Cc1c[c]c(C(F)(F)F)cc1 + [H]; 114.5
- carboxy: O=C(O)c1ccc(C(F)(F)F)cc1; O=C(O)c1c[c]c(C(F)(F)F)cc1 + [H]; 114.5
- nitro: O=[N+]([O-])c1ccc(C(F)(F)F)cc1; O=[N+]([O-])c1c[c]c(C(F)(F)F)cc1 + [H]; 115.0

- phenyl: CSc1ccc(-c2ccccc2)s1; CSc1c[c]c(-c2ccccc2)s1 + [H]; 114.7
- isopropyl: CSc1ccc(C(C)C)s1; CSc1c[c]c(C(C)C)s1 + [H]; 114.9
- ethyl: CCc1ccc(SC)s1; CCc1[c]cc(SC)s1 + [H]; 115.0
- methyl: CSc1ccc(C)s1; CSc1c[c]c(C)s1 + [H]; 115.0
- dimethylamino: CSc1ccc(N(C)C)s1; CSc1c[c]c(N(C)C)s1 + [H]; 115.3
- formyl: CSc1ccc(C=O)s1; CSc1c[c]c(C=O)s1 + [H]; 115.7
- amino: CSc1ccc(N)s1; CSc1c[c]c(N)s1 + [H]; 115.8
- methoxy: COc1ccc(SC)s1; COc1[c]cc(SC)s1 + [H]; 115.9
- ethynyl: C#Cc1ccc(SC)s1; C#Cc1[c]cc(SC)s1 + [H]; 116.2
- bromo: CSc1ccc(Br)s1; CSc1c[c]c(Br)s1 + [H]; 116.5
- methylsulfonyl: CSc1ccc(S(C)(=O)=O)s1; CSc1c[c]c(S(C)(=O)=O)s1 + [H]; 116.9
- fluoro: CSc1ccc(F)s1; CSc1c[c]c(F)s1 + [H]; 117.5